## Conformers, calculated (isolated molecules, atoms numbered as in the SMILES, hydrogens last, ±0.1 kcal/mol)

### C#C[C@H]1CCC[C@H]1S(C)(=O)=O

conformer	shape	relative energy (kcal/mol)
1	C6-C7-S8-C9 -167°	0.00
2	C6-C7-S8-C9 52°	0.47
3	C6-C7-S8-C9 164°	1.11
4	C6-C7-S8-C9 -75°	1.66
5	C6-C7-S8-C9 70°	1.93

### C#C[C@H]1CCC[C@@H]1S(C)(=O)=O

conformer	shape	relative energy (kcal/mol)
1	C6-C7-S8-C9 -180°	0.00
2	C6-C7-S8-C9 62°	1.36
3	C6-C7-S8-C9 78°	2.13
4	C6-C7-S8-C9 -64°	3.14
5	C6-C7-S8-C9 -54°	3.37

### C#C[C@H]1CCC[C@@H]1[N+](=O)[O-]

conformer	shape	relative energy (kcal/mol)
1	C6-C7-N8-O9 -64°	0.00
2	C6-C7-N8-O9 -66°	0.13

### C#C[C@H]1CCC[C@H]1c1ccccc1

conformer	shape	relative energy (kcal/mol)
1	C6-C7-C8-C9 -155°	0.00
2	C6-C7-C8-C9 -177°	0.21
3	C6-C7-C8-C9 -126°	0.71
4	C6-C7-C8-C9 -94°	1.15

### C=C[C@H]1CCC[C@@H]1Br

conformer	shape	relative energy (kcal/mol)
1	C1-C2-C3-C4 123°	0.00
2	C1-C2-C3-C4 -4°	0.29
3	C1-C2-C3-C4 7°	0.33
4	C1-C2-C3-C4 132°	0.40
5	C1-C2-C3-C4 -132°	1.34

### C=C[C@H]1CCC[C@H]1C#N

conformer	shape	relative energy (kcal/mol)
1	C1-C2-C3-C4 122°	0.00
2	C1-C2-C3-C4 2°	0.98
3	C1-C2-C3-C4 5°	1.23
4	C1-C2-C3-C4 -110°	2.47